**Interaction energies of CSC(=O)CCl and CC, S···C (computed, isolated molecules, molecules kept rigid in the shapes that they have in contact, zero with the same shapes far apart, from a machine-learned potential, ±0.4 kJ/mol)**

| distance (Å) | interaction energy (kJ/mol) |
| --- | --- |
| 3.64 | -6.3 |
| 3.84 | -11.2 |
| 4.04 | -12.3 |
| 4.24 | -11.7 |
| 4.44 | -10.2 |
| 4.74 | -7.9 |
| 5.04 | -5.8 |
| 5.54 | -3.4 |
| 6.04 | -2.0 |
| 7.04 | -0.8 |
| 8.04 | -0.4 |
| 10.04 | -0.1 |